Reaction enthalpies from bond strengths (computed, gas phase, 298.15 K, bond dissociation enthalpies in kJ/mol, ±2 kJ/mol)

CC(CC=O)CCC=O + Br (hydrogen bromide) → O=CCBr + CCCCC=O
Broken: C-C in CC(CC=O)CCC=O 341, Br-H in Br (hydrogen bromide) 365
Formed: C-Br in O=CCBr 256, C-H in CCCCC=O 413
ΔH = 706 - 669 = 37 kJ/mol

CC(=O)c1ccc(C=O)nn1 + Cl (hydrogen chloride) → CC(=O)c1cc(Cl)c(C=O)nn1 + [H][H] (hydrogen)
Broken: C-H in CC(=O)c1ccc(C=O)nn1 477, Cl-H in Cl (hydrogen chloride) 431
Formed: C-Cl in CC(=O)c1cc(Cl)c(C=O)nn1 388, H-H in [H][H] (hydrogen) 435
ΔH = 908 - 823 = 85 kJ/mol

C=CCS(=O)(=O)NCS(C)(=O)=O + C (methane) → C=CCS(C)(=O)=O + CS(=O)(=O)CN
Broken: S-N in C=CCS(=O)(=O)NCS(C)(=O)=O 317, C-H in C (methane) 438
Formed: S-C in C=CCS(C)(=O)=O 303, N-H in CS(=O)(=O)CN 427
ΔH = 755 - 730 = 25 kJ/mol